## Calculated reaction enthalpies from bond strengths (isolated molecules, 298.15 K, bond dissociation enthalpies in kcal/mol, ±0.5 kcal/mol)

COCC(=O)OO + C -> COCC(=O)OOC + [H][H]
Broken: O-H in COCC(=O)OO 96.2, C-H in C 104.7
Formed: O-C in COCC(=O)OOC 74.5, H-H in [H][H] 104.1
ΔH = 200.9 - 178.6 = 22.3 kcal/mol

CP(C)CC(=O)OO + ClCl -> Cl + CP(C)C(Cl)C(=O)OO
Broken: H-C in CP(C)CC(=O)OO 90.8, Cl-Cl in ClCl 57.8
Formed: H-Cl in Cl 103.0, C-Cl in CP(C)C(Cl)C(=O)OO 68.5
ΔH = 148.6 - 171.5 = -22.9 kcal/mol

N#CCC(=O)OO + [H][H] -> N#CCC=O + OO
Broken: C-O in N#CCC(=O)OO 80.9, H-H in [H][H] 104.1
Formed: C-H in N#CCC=O 90.8, O-H in OO 86.9
ΔH = 185.0 - 177.7 = 7.3 kcal/mol